Bond lengths and angles of CS[C@@H](CCC#N)N=O, computed (isolated molecules, atoms numbered as in the SMILES, hydrogens last)

| bond | length (Å) |
| --- | --- |
| C1-S2 | 1.800 |
| S2-C3 | 1.801 |
| C3-C4 | 1.517 |
| C4-C5 | 1.530 |
| C5-C6 | 1.463 |
| C6#N7 | 1.156 |
| C3-N8 | 1.492 |
| N8=O9 | 1.209 |

| angle | value (degrees) |
| --- | --- |
| C1-S2-C3 | 99.3 |
| S2-C3-C4 | 110.9 |
| S2-C3-N8 | 104.2 |
| C4-C3-N8 | 108.4 |
| C3-C4-C5 | 113.0 |
| C4-C5-C6 | 111.7 |
| C5-C6-N7 | 177.8 |
| C3-N8-O9 | 112.8 |